A relaxed molecule: calculated positions (Å); atoms in the order of the SMILES, hydrogens last

# N#CCC(=O)/C=C/C(=O)O

{"atoms": ["N", "C", "C", "C", "O", "C", "C", "C", "O", "O", "H", "H", "H", "H", "H"],
 "positions": [[-0.649, 1.052, 2.85], [0.219, 1.163, 2.096], [1.311, 1.287, 1.135], [1.665, -0.042, 0.462], [2.782, -0.492, 0.578], [0.651, -0.741, -0.356], [-0.578, -0.276, -0.599], [-1.501, -1.058, -1.459], [-1.251, -2.122, -1.96], [-2.672, -0.417, -1.615], [2.206, 1.639, 1.641], [1.029, 2.018, 0.376], [0.968, -1.683, -0.786], [-0.956, 0.649, -0.191], [-3.223, -0.978, -2.175]]}

Bonds of each atom but hydrogen, with their lengths:
N1: C2 1.155
C2: N1 1.155, C3 1.460
C3: C2 1.460, C4 1.531, H11 1.087, H12 1.091
C4: C3 1.531, O5 1.210, C6 1.478
O5: C4 1.210
C6: C4 1.478, C7 1.336, H13 1.083
C7: C6 1.336, C8 1.484, H14 1.079
C8: C7 1.484, O9 1.202, O10 1.344
O9: C8 1.202
O10: C8 1.344, H15 0.965